## Conformers of N#CCCOC(=O)/C=C\C(=O)O (calculated, isolated molecules, atoms numbered as in the SMILES, hydrogens last, machine-learned potential, ±0.4 kJ/mol)

| conformer | shape | relative energy (kJ/mol) |
| --- | --- | --- |
| 1 | C2-C3-C4-O5 -62°; C3-C4-O5-C6 -85°; C4-O5-C6-O7 -8°; O5-C6-C8-C9 -73°; C8-C9-C10-O11 -20° | 0.00 |
| 2 | C2-C3-C4-O5 58°; C3-C4-O5-C6 -178°; C4-O5-C6-O7 -16°; O5-C6-C8-C9 -48°; C8-C9-C10-O11 -48°; hydrogen bond O12-H···N1 2.26 Å | 1.08 |
| 3 | C2-C3-C4-O5 -174°; C3-C4-O5-C6 -78°; C4-O5-C6-O7 -5°; O5-C6-C8-C9 -82°; C8-C9-C10-O11 -3° | 1.19 |
| 4 | C2-C3-C4-O5 59°; C3-C4-O5-C6 80°; C4-O5-C6-O7 0°; O5-C6-C8-C9 -176°; C8-C9-C10-O11 176°; hydrogen bond O12-H···O7 1.66 Å | 2.17 |
| 5 | C2-C3-C4-O5 -63°; C3-C4-O5-C6 178°; C4-O5-C6-O7 1°; O5-C6-C8-C9 -176°; C8-C9-C10-O11 175°; hydrogen bond O12-H···O7 1.66 Å | 3.03 |

19
N#CCCOC(=O)/C=C\C(=O)O conformer 1, 0.00 kJ/mol
N -2.2767 -0.1122 2.1954
C -1.2651 0.4332 2.0734
C 0.0023 1.1443 1.9080
C 0.0077 2.0039 0.6524
O -0.1430 1.1812 -0.5093
C 0.9931 0.6467 -0.9880
O 2.0982 0.9218 -0.6061
C 0.7068 -0.2866 -2.1170
C 0.1588 -1.4908 -1.9558
C -0.1934 -1.9966 -0.6105
O 0.2651 -1.5768 0.4224
O -1.0850 -2.9956 -0.6706
H 0.8078 0.4140 1.8603
H 0.1627 1.7811 2.7777
H 0.9391 2.5601 0.5903
H -0.8400 2.6816 0.6347
H 0.9947 0.0612 -3.0992
H -0.0419 -2.1328 -2.8002
H -1.2913 -3.2377 0.2419

19
N#CCCOC(=O)/C=C\C(=O)O conformer 2, 1.08 kJ/mol
N 0.7651 -0.2721 2.7918
C 1.2546 -0.7940 1.8852
C 1.8608 -1.4310 0.7149
C 0.8999 -1.4883 -0.4593
O 0.5210 -0.1399 -0.7331
C -0.3691 0.0091 -1.7354
O -0.6127 -0.8416 -2.5477
C -0.9963 1.3556 -1.7019
C -1.4893 1.8800 -0.5789
C -1.4663 1.1306 0.7092
O -1.8317 -0.0104 0.8302
O -0.9913 1.8802 1.7083
H 2.1709 -2.4402 0.9821
H 2.7501 -0.8651 0.4416
H 0.0053 -2.0609 -0.2188
H 1.3843 -1.9296 -1.3276
H -1.0824 1.8668 -2.6492
H -1.9361 2.8642 -0.5725
H -0.8369 1.2869 2.4611

19
N#CCCOC(=O)/C=C\C(=O)O conformer 3, 1.19 kJ/mol
N 4.2068 1.9315 0.9457
C 3.1447 1.5063 0.7802
C 1.8123 0.9663 0.5200
C 1.7270 0.4654 -0.9171
O 0.3831 0.0658 -1.2143
C 0.0273 -1.1300 -0.7273
O 0.7657 -1.8925 -0.1640
C -1.3949 -1.4537 -1.0470
C -2.4441 -1.0146 -0.3521
C -2.2823 -0.1134 0.8077
O -1.2292 0.2569 1.2636
O -3.4718 0.2518 1.3148
H 1.6074 0.1529 1.2125
H 1.0681 1.7421 0.6887
H 2.4041 -0.3705 -1.0749
H 1.9482 1.2606 -1.6218
H -1.5380 -2.1355 -1.8743
H -3.4481 -1.3168 -0.6081
H -3.2862 0.8273 2.0677

19
N#CCCOC(=O)/C=C\C(=O)O conformer 4, 2.17 kJ/mol
N -1.2100 0.4854 -3.9064
C -1.1932 -0.3353 -3.0932
C -1.1424 -1.3680 -2.0589
C 0.2718 -1.5733 -1.5377
O 0.8024 -0.3576 -0.9899
C 0.4022 -0.0492 0.2447
O -0.3650 -0.7493 0.8775
C 1.0142 1.2214 0.6759
C 0.9188 1.8295 1.8679
C 0.2269 1.4815 3.1549
O 0.3953 2.2112 4.0987
O -0.5423 0.4042 3.2332
H -1.5027 -2.3070 -2.4789
H -1.8068 -1.0934 -1.2421
H 0.2752 -2.3474 -0.7753
H 0.9528 -1.8303 -2.3422
H 1.6087 1.6975 -0.0907
H 1.4514 2.7643 1.9775
H -0.5571 -0.0842 2.3849